## Geometry (computed, isolated molecules, Å, at the energy minimum)

### CC(=O)Nc1ccc(C(F)(F)F)[nH]1, C7H7F3N2O

20
C7H7F3N2O
C -0.360 1.931 -3.113
C -0.006 1.383 -1.756
O 0.833 1.910 -1.043
N -0.671 0.250 -1.390
C -0.483 -0.445 -0.195
C -1.112 -1.586 0.252
C -0.557 -1.876 1.525
C 0.375 -0.907 1.791
C 1.250 -0.722 2.968
F 1.020 -1.663 3.883
F 1.065 0.472 3.556
F 2.554 -0.776 2.649
N 0.417 -0.034 0.734
H 0.481 1.757 -3.782
H -0.501 3.004 -3.024
H -1.252 1.478 -3.538
H -1.350 -0.132 -2.022
H -1.874 -2.139 -0.269
H -0.809 -2.696 2.172
H 0.981 0.793 0.604

Rotational constants (GHz): 1.753, 0.423, 0.363

### O=S(=O)(c1ccccc1)[C@@H]1CNc2cc3nccnc3cc21, C16H13N3O2S

35
C16H13N3O2S
O -0.483 -2.999 -1.131
S -1.563 -2.198 -0.634
O -2.901 -2.713 -0.589
C -1.583 -0.672 -1.508
C -2.789 0.004 -1.662
C -2.794 1.231 -2.313
C -1.604 1.768 -2.794
C -0.405 1.077 -2.644
C -0.388 -0.155 -2.002
C -1.117 -1.751 1.057
C -2.141 -0.825 1.731
N -1.552 0.506 1.575
C -0.179 0.388 1.432
C 0.783 1.360 1.514
C 2.125 0.990 1.263
N 3.090 1.949 1.344
C 4.319 1.556 1.102
C 4.649 0.222 0.774
N 3.742 -0.725 0.690
C 2.461 -0.353 0.935
C 1.440 -1.336 0.860
C 0.155 -0.957 1.109
H -3.701 -0.442 -1.290
H -3.724 1.765 -2.446
H -1.612 2.725 -3.296
H 0.514 1.493 -3.030
H 0.528 -0.717 -1.889
H -1.053 -2.731 1.532
H -2.237 -1.106 2.784
H -3.122 -0.887 1.264
H -1.900 1.240 2.167
H 0.565 2.390 1.756
H 5.098 2.306 1.163
H 5.678 -0.054 0.582
H 1.705 -2.349 0.593

Rotational constants (GHz): 0.470, 0.212, 0.191

### CC(C)COC(=O)c1cccc(C(N)=O)c1, C12H15NO3

31
C12H15NO3
C -0.916 -4.534 0.463
C -0.740 -3.046 0.740
C -0.882 -2.741 2.224
C 0.616 -2.612 0.215
O 0.843 -1.204 0.412
C 0.329 -0.397 -0.526
O -0.272 -0.786 -1.498
C 0.586 1.039 -0.233
C 1.210 1.460 0.939
C 1.425 2.816 1.157
C 1.022 3.747 0.209
C 0.389 3.331 -0.963
C -0.014 4.393 -1.940
N -0.885 4.017 -2.916
O 0.431 5.523 -1.871
C 0.175 1.974 -1.180
H -0.147 -5.114 0.978
H -0.850 -4.753 -0.602
H -1.885 -4.879 0.820
H -1.500 -2.493 0.183
H -1.871 -3.026 2.582
H -0.143 -3.301 2.801
H -0.739 -1.681 2.430
H 1.416 -3.097 0.772
H 0.714 -2.839 -0.844
H 1.525 0.727 1.667
H 1.908 3.146 2.064
H 1.190 4.805 0.351
H -1.232 4.748 -3.510
H -1.421 3.174 -2.839
H -0.282 1.601 -2.086

Rotational constants (GHz): 1.345, 0.219, 0.198

### ClCc1cc([C@@H]2CO2)n[nH]1, C6H7ClN2O

17
C6H7ClN2O
Cl 2.085 -0.077 -3.466
C 0.416 -0.224 -2.833
C 0.333 0.171 -1.406
C -0.362 -0.394 -0.361
C -0.126 0.472 0.729
C -0.624 0.351 2.109
C -0.610 -0.935 2.808
O -1.823 -0.413 2.266
N 0.657 1.489 0.388
N 0.915 1.289 -0.916
H 0.111 -1.258 -2.952
H -0.200 0.408 -3.467
H -0.974 -1.278 -0.379
H -0.580 1.261 2.695
H -0.562 -0.954 3.889
H -0.214 -1.801 2.292
H 1.558 1.894 -1.393

Rotational constants (GHz): 3.793, 0.499, 0.470

### O[C@@H]1CN[C@@H]2NCCC[C@@H]21, C7H14N2O

24
C7H14N2O
O -0.205 -1.758 1.104
C 0.124 -0.482 1.618
C -1.109 0.267 2.136
N -1.614 1.055 0.986
C -0.646 0.949 -0.095
N -1.087 -0.092 -1.024
C -0.130 -0.276 -2.114
C 1.136 -0.900 -1.548
C 1.710 -0.031 -0.429
C 0.659 0.485 0.553
H -0.766 -1.582 0.331
H 0.850 -0.655 2.411
H -1.855 -0.445 2.484
H -0.838 0.921 2.967
H -1.742 2.021 1.244
H -0.542 1.917 -0.604
H -2.007 0.154 -1.368
H 0.114 0.680 -2.604
H -0.578 -0.927 -2.864
H 1.877 -1.015 -2.340
H 0.900 -1.892 -1.167
H 2.194 0.838 -0.883
H 2.485 -0.575 0.113
H 1.072 1.342 1.095

Rotational constants (GHz): 2.161, 1.305, 1.109

### O[C@@H]1CN[C@@H]2NCCC[C@H]21, C7H14N2O

24
C7H14N2O
O 1.443 -2.320 -1.251
C 0.769 -1.695 -0.178
C -0.550 -2.393 0.227
N -1.475 -1.310 0.617
C -0.686 -0.095 0.713
N -1.477 1.112 0.639
C -0.576 2.268 0.582
C 0.507 2.185 -0.501
C 1.304 0.878 -0.418
C 0.314 -0.268 -0.416
H 0.851 -2.324 -2.007
H 1.478 -1.720 0.650
H -0.387 -3.116 1.027
H -0.946 -2.938 -0.633
H -1.966 -1.510 1.476
H -0.121 -0.027 1.658
H -2.041 1.064 -0.203
H -0.097 2.351 1.561
H -1.179 3.164 0.445
H 1.172 3.046 -0.414
H 0.031 2.247 -1.484
H 2.009 0.797 -1.245
H 1.887 0.856 0.508
H -0.264 -0.252 -1.351

Rotational constants (GHz): 2.268, 1.120, 0.802